Bond lengths and angles (computed, gas phase, atoms numbered as in the SMILES, hydrogens last)

NCc1ccccc1C(=O)O[C@H]1CCCCS1

| bond | length (Å) |
| --- | --- |
| N1-C2 | 1.460 |
| C2-C3 | 1.513 |
| C3:C4 | 1.395 |
| C4:C5 | 1.389 |
| C5:C6 | 1.390 |
| C6:C7 | 1.387 |
| C7:C8 | 1.398 |
| C8-C9 | 1.487 |
| C9=O10 | 1.210 |
| C9-O11 | 1.345 |
| O11-C12 | 1.446 |
| C12-C13 | 1.519 |
| C13-C14 | 1.525 |
| C14-C15 | 1.525 |
| C15-C16 | 1.520 |
| C16-S17 | 1.811 |
| C8:C3 | 1.406 |
| S17-C12 | 1.792 |

| angle | value (degrees) |
| --- | --- |
| N1-C2-C3 | 115.3 |
| C2-C3-C4 | 118.2 |
| C2-C3-C8 | 124.1 |
| C4-C3-C8 | 117.7 |
| C3-C4-C5 | 121.9 |
| C4-C5-C6 | 119.9 |
| C5-C6-C7 | 119.4 |
| C6-C7-C8 | 120.7 |
| C7-C8-C9 | 118.6 |
| C7-C8-C3 | 120.4 |
| C9-C8-C3 | 121.0 |
| C8-C9-O10 | 125.3 |
| C8-C9-O11 | 111.7 |
| O10-C9-O11 | 123.0 |

N/C=C\C(=O)OCCC(=O)O

| bond | length (Å) |
| --- | --- |
| N1-C2 | 1.345 |
| C2=C3 | 1.358 |
| C3-C4 | 1.443 |
| C4=O5 | 1.223 |
| C4-O6 | 1.350 |
| O6-C7 | 1.432 |
| C7-C8 | 1.515 |
| C8-C9 | 1.499 |
| C9=O10 | 1.204 |
| C9-O11 | 1.348 |

| angle | value (degrees) |
| --- | --- |
| N1-C2-C3 | 125.8 |
| C2-C3-C4 | 120.9 |
| C3-C4-O5 | 125.5 |
| C3-C4-O6 | 112.4 |
| O5-C4-O6 | 122.1 |
| C4-O6-C7 | 115.6 |
| O6-C7-C8 | 110.5 |
| C7-C8-C9 | 111.3 |
| C8-C9-O10 | 125.6 |
| C8-C9-O11 | 111.8 |
| O10-C9-O11 | 122.6 |

O=C(O[C@H]1SCC[C@H]2CCNC[C@@H]21)n1cnnn1

| bond | length (Å) |
| --- | --- |
| O1=C2 | 1.196 |
| C2-O3 | 1.320 |
| O3-C4 | 1.443 |
| C4-S5 | 1.812 |
| S5-C6 | 1.808 |
| C6-C7 | 1.519 |
| C7-C8 | 1.524 |
| C8-C9 | 1.526 |
| C9-C10 | 1.518 |
| C10-N11 | 1.456 |
| N11-C12 | 1.453 |
| C12-C13 | 1.528 |
| C2-N14 | 1.416 |
| N14:C15 | 1.352 |
| C15:N16 | 1.302 |
| N16:N17 | 1.376 |
| N17:N18 | 1.278 |
| C13-C4 | 1.514 |
| N18:N14 | 1.359 |
| C13-C8 | 1.536 |

| angle | value (degrees) |
| --- | --- |
| O1-C2-O3 | 128.9 |
| O1-C2-N14 | 121.0 |
| O3-C2-N14 | 110.0 |
| C2-O3-C4 | 115.8 |
| O3-C4-S5 | 105.9 |
| O3-C4-C13 | 107.9 |
| S5-C4-C13 | 113.5 |
| C4-S5-C6 | 96.3 |
| S5-C6-C7 | 112.0 |
| C6-C7-C8 | 112.7 |
| C7-C8-C9 | 111.1 |
| C7-C8-C13 | 112.9 |
| C9-C8-C13 | 109.7 |
| C8-C9-C10 | 111.3 |

O=C(O[C@H]1SCC[C@@H]2CCNC[C@H]21)n1cnnn1

| bond | length (Å) |
| --- | --- |
| O1=C2 | 1.196 |
| C2-O3 | 1.316 |
| O3-C4 | 1.459 |
| C4-S5 | 1.792 |
| S5-C6 | 1.812 |
| C6-C7 | 1.518 |
| C7-C8 | 1.525 |
| C8-C9 | 1.527 |
| C9-C10 | 1.519 |
| C10-N11 | 1.458 |
| N11-C12 | 1.456 |
| C12-C13 | 1.527 |
| C2-N14 | 1.418 |
| N14:C15 | 1.351 |
| C15:N16 | 1.303 |
| N16:N17 | 1.374 |
| N17:N18 | 1.280 |
| C13-C4 | 1.519 |
| N18:N14 | 1.358 |
| C13-C8 | 1.532 |

| angle | value (degrees) |
| --- | --- |
| O1-C2-O3 | 129.0 |
| O1-C2-N14 | 120.9 |
| O3-C2-N14 | 110.1 |
| C2-O3-C4 | 115.4 |
| O3-C4-S5 | 110.1 |
| O3-C4-C13 | 106.7 |
| S5-C4-C13 | 114.4 |
| C4-S5-C6 | 98.2 |
| S5-C6-C7 | 112.7 |
| C6-C7-C8 | 112.8 |
| C7-C8-C9 | 110.9 |
| C7-C8-C13 | 112.0 |
| C9-C8-C13 | 109.4 |
| C8-C9-C10 | 111.5 |